Enthalpies of isomers of C10H7F2N3 (computed, gas phase, 298.15 K, from a machine-learned potential, ±0.2 kcal/mol)

isomer: relative enthalpy (kcal/mol)
Fc1nc(/N=C/c2ccccc2)[nH]c1F: 0.0
Fc1nc(/N=C\c2ccccc2)[nH]c1F: 8.3